Reaction enthalpies from bond strengths, calculated (isolated molecules, 298.15 K, bond dissociation enthalpies in kcal/mol, machine-learned potential, ±0.6 kcal/mol)

CCC=Cc1cccc(OC(C)=O)c1 + S (hydrogen sulfide) -> CC(=O)S + CCC=Cc1cccc(O)c1
Broken: C-O in CCC=Cc1cccc(OC(C)=O)c1 75.9, S-H in S (hydrogen sulfide) 90.9
Formed: C-S in CC(=O)S 74.1, O-H in CCC=Cc1cccc(O)c1 87.3
ΔH = 166.8 - 161.4 = 5.4 kcal/mol

CCC=Cc1cccc(OC)c1 + OO (hydrogen peroxide) -> CO (methanol) + COc1cccc(C=CCO)c1
Broken: C-C in CCC=Cc1cccc(OC)c1 70.5, O-O in OO (hydrogen peroxide) 50.1
Formed: C-O in CO (methanol) 91.8, C-O in COc1cccc(C=CCO)c1 74.9
ΔH = 120.6 - 166.7 = -46.1 kcal/mol

CCc1cccc(C=CCC#N)c1 + ClCl (chlorine) -> CCc1cccc(Cl)c1 + N#CCC=CCl
Broken: C-C in CCc1cccc(C=CCC#N)c1 117.6, Cl-Cl in ClCl (chlorine) 57.8
Formed: C-Cl in CCc1cccc(Cl)c1 97.0, C-Cl in N#CCC=CCl 95.2
ΔH = 175.4 - 192.2 = -16.8 kcal/mol